Geometry and vibrations, computed (gas phase, Å, at the energy minimum)

**C=CO[C@@H](C=O)/C=C\c1ccccc1, C12H12O2**

26
C=CO[C@@H](C=O)/C=C\c1ccccc1 C12H12O2
H -1.263 -2.638 0.427
C 1.320 0.275 -1.122
C -1.430 -0.405 2.850
C -0.751 -1.145 -0.947
O -0.543 -1.409 2.612
C -1.696 0.654 2.086
O 2.336 -2.287 0.885
C -0.654 -1.762 0.236
C 1.365 -2.282 1.597
H -1.236 0.839 1.128
C -0.752 1.051 -2.074
H 1.702 3.343 -2.519
H 1.898 -0.501 -0.638
C -0.133 2.227 -2.475
C 1.216 2.432 -2.200
H -1.801 0.891 -2.290
C 1.939 1.452 -1.531
H -0.699 2.979 -3.006
H 1.257 -2.971 2.451
H -1.922 -0.568 3.798
H -1.468 -1.544 -1.656
H 0.590 -0.327 1.252
H -2.421 1.365 2.447
C -0.040 0.069 -1.375
H 2.993 1.595 -1.335
C 0.193 -1.334 1.397

Vibrational wavenumbers, cm⁻¹: 35, 48, 56, 91, 108, 136, 174, 187, 238, 302, 342, 373, 415, 445, 499, 516, 559, 625, 631, 681, 712, 717, 743, 790, 815, 850, 871, 918, 951, 975, 989, 994, 999, 1014, 1019, 1041, 1052, 1085, 1107, 1117, 1174, 1206, 1211, 1233, 1248, 1295, 1329, 1334, 1360, 1366, 1396, 1434, 1450, 1481, 1533, 1623, 1650, 1680, 1691, 1786, 2960, 3056, 3149, 3172, 3174, 3175, 3183, 3191, 3199, 3208, 3211, 3270
Zero-point energy: 131.0 kcal/mol
Entropy at 298.15 K (vibrations below 60 cm^-1 counted as 60): 479.1 J/(mol K)
Rotational constants (GHz): 1.051, 0.475, 0.395

**C=CO[C@@H](Cl)/C=C/C(C)(C)C, C9H15ClO**

26
C=CO[C@@H](Cl)/C=C/C(C)(C)C C9H15ClO
C -1.652 -0.590 -3.646
H -1.615 0.404 2.155
H -0.495 -1.886 2.126
Cl 0.017 2.000 -2.656
C 1.832 0.664 2.268
H 1.263 -2.006 2.009
C 0.443 -1.405 2.402
H -1.259 1.120 -0.073
H -0.626 1.868 2.070
C 0.502 0.025 1.855
C 0.461 -0.045 0.353
H -0.587 0.858 3.515
H 2.676 0.102 1.867
H 0.437 -0.275 -2.242
H 1.262 -0.625 -0.101
H 0.279 -0.152 -4.426
C -0.437 0.525 -0.448
C -0.370 0.383 -1.923
H -2.630 -1.013 -3.823
C -0.689 -0.608 -4.563
H -0.901 -1.080 -5.509
O -1.599 -0.072 -2.383
C -0.652 0.838 2.427
H 1.921 0.679 3.355
H 0.520 -1.396 3.490
H 1.899 1.688 1.902

Vibrational wavenumbers, cm⁻¹: 30, 60, 82, 122, 140, 170, 214, 234, 251, 283, 297, 318, 335, 361, 393, 401, 463, 499, 542, 642, 701, 716, 784, 857, 859, 941, 948, 958, 963, 977, 986, 996, 1033, 1051, 1063, 1167, 1217, 1226, 1246, 1268, 1311, 1314, 1334, 1360, 1392, 1398, 1404, 1429, 1447, 1486, 1492, 1495, 1510, 1511, 1527, 1682, 1722, 3026, 3028, 3033, 3091, 3102, 3105, 3109, 3110, 3113, 3114, 3116, 3180, 3194, 3221, 3276
Zero-point energy: 139.3 kcal/mol
Entropy at 298.15 K (vibrations below 60 cm^-1 counted as 60): 472.6 J/(mol K)
Rotational constants (GHz): 1.753, 0.420, 0.382

**C=CO[C@@H](Cl)/C=C\C(C)(C)C, C9H15ClO**

26
C=CO[C@@H](Cl)/C=C\C(C)(C)C C9H15ClO
C -0.286 1.477 -0.205
H 0.888 -3.352 3.707
C 0.438 -1.338 3.560
H 0.092 -2.858 2.111
H -0.419 2.546 -0.350
H 1.319 -0.819 -0.785
H -0.387 -1.304 -0.929
H -0.727 1.793 1.805
C -0.386 -0.320 1.602
O -0.016 -0.211 2.936
C 0.407 -0.704 -1.372
C 0.476 -2.578 3.079
H 1.335 1.080 -3.181
C 0.006 0.762 -1.501
H 2.055 1.481 -1.617
H -1.081 0.425 -3.343
H -1.570 1.893 -2.490
C -0.467 1.060 1.051
H 0.287 -0.982 1.072
H -2.084 0.313 -1.888
H 0.605 -1.105 -2.367
H 0.872 2.568 -2.350
C -1.263 0.855 -2.357
Cl -2.021 -1.117 1.463
C 1.137 1.521 -2.203
H 0.787 -1.088 4.550

Vibrational wavenumbers, cm⁻¹: 23, 54, 82, 130, 165, 172, 237, 248, 256, 289, 320, 354, 367, 377, 388, 406, 448, 532, 616, 655, 698, 710, 754, 808, 855, 903, 948, 958, 965, 967, 986, 1010, 1037, 1053, 1068, 1119, 1220, 1238, 1245, 1259, 1284, 1341, 1354, 1371, 1398, 1403, 1425, 1446, 1456, 1488, 1492, 1501, 1511, 1518, 1534, 1682, 1714, 3026, 3027, 3031, 3100, 3103, 3108, 3110, 3114, 3118, 3123, 3164, 3178, 3181, 3222, 3276
Zero-point energy: 139.7 kcal/mol
Entropy at 298.15 K (vibrations below 60 cm^-1 counted as 60): 465.3 J/(mol K)
Rotational constants (GHz): 1.642, 0.509, 0.480

**C=CO[C@@H](Cl)/C=C/C(F)(F)F, C6H6ClF3O**

17
C=CO[C@@H](Cl)/C=C/C(F)(F)F C6H6ClF3O
H -2.110 -1.612 1.767
F 2.363 2.978 1.145
O -0.980 -0.456 0.576
H -2.347 -1.982 -1.296
Cl -1.702 0.718 -1.687
H -3.202 -2.919 0.051
C 0.745 0.607 -0.627
H 0.880 0.753 1.476
H -0.343 -1.134 -1.243
C 1.302 0.995 0.513
C 2.559 1.797 0.547
H 1.182 0.866 -1.580
F 3.053 2.042 -0.669
C -2.502 -2.154 -0.243
C -0.502 -0.206 -0.693
F 3.511 1.161 1.244
C -1.908 -1.454 0.719

Vibrational wavenumbers, cm⁻¹: 31, 63, 99, 113, 132, 168, 223, 239, 300, 387, 408, 442, 539, 573, 580, 632, 701, 725, 738, 863, 864, 884, 977, 983, 993, 1002, 1134, 1178, 1185, 1221, 1278, 1301, 1326, 1346, 1364, 1399, 1448, 1685, 1744, 3076, 3182, 3210, 3225, 3228, 3278
Zero-point energy: 72.1 kcal/mol
Entropy at 298.15 K (vibrations below 60 cm^-1 counted as 60): 442.6 J/(mol K)
Rotational constants (GHz): 1.866, 0.420, 0.374